Electron affinities of radicals, calculated (isolated molecules, 298.15 K, machine-learned potential, ±0.02 eV)

radical: anion; electron affinity (eV)
- C1CCC2[N]CC2OC1: C1CCC2[N-]CC2OC1; 0.811
- CC(C)[CH]C(=O)N(C)C: CC(C)[CH-]C(=O)N(C)C; 1.524
- COCCOC=CC[O]: COCCOC=CC[O-]; 1.976